Conformers of c1scc2c1C[C@@H]1CCNC[C@H]1O2, calculated (gas phase, atoms numbered as in the SMILES, hydrogens last, ±0.1 kcal/mol):

| conformer | shape | energy above the lowest (kcal/mol) |
| --- | --- | --- |
| 1 | C6 on C7 equatorial; O13 on C12 equatorial | 0.00 |
| 2 | C6 on C7 equatorial; O13 on C12 equatorial | 0.69 |